Calculated reaction thermochemistry (gas phase, 298.15 K, machine-learned potential, ±3 kJ/mol):

reaction: type | heat of reaction (kJ/mol) | ΔG (kJ/mol) | log10 K
- C#CN1CCOC(Cl)C1 + O (water) -> C#CN1CCOC(O)C1 + Cl (hydrogen chloride): exchange of chlorine for hydroxyl | -0.2 | 3.5 | -0.6
- C#CN1CCOC(F)C1 + [H][H] (hydrogen) -> C=CN1CCOC(F)C1: hydrogenation of the C#C bond to C=C | -198.7 | -159.7 | 28.0
- C#CN1CCOC(N(C)C)C1 + ClCl (chlorine) -> C#CN1CCOC(Cl)(N(C)C)C1 + Cl (hydrogen chloride): chlorination of a saturated carbon | -145.7 | -142.2 | 24.9
- C#CN1CCOC(N)C1 + ClCl (chlorine) -> C#CN1CCOC(N)C1Cl + Cl (hydrogen chloride): chlorination of a saturated carbon | -135.0 | -131.4 | 23.0